**Computed dissociation curves (isolated molecules, molecules kept rigid in the shapes that they have in contact, zero with the same shapes far apart, ±0.4 kJ/mol)**

O=C(Cl)C[SiH3] and ethane, CC, Si···C:

distance (Å): interaction energy (kJ/mol)
3.58: -5.6
3.78: -9.3
3.98: -10.1
4.18: -9.6
4.38: -8.6
4.68: -6.7
4.98: -5.1
5.48: -3.1
5.98: -1.9
6.98: -0.7
7.98: -0.3
9.98: -0.1

Fc1ccco1 and formamide, NC=O, O···H:

1.74: -9.1
1.94: -22.3
2.14: -25.1
2.34: -23.6
2.54: -20.5
2.84: -15.7
3.14: -11.8
3.64: -7.4
4.14: -4.8
5.14: -2.3
6.14: -1.3
8.14: -0.5

hydroxide, [OH-] and water, O, O···H:

1.01: -43.5
1.21: -124.8
1.41: -140.4
1.61: -132.7
1.81: -117.7
2.11: -93.9
2.41: -73.8
2.91: -50.2
3.41: -35.4
4.41: -19.7
5.41: -12.2
7.41: -6.1

O=CC=S and hydrogen sulfide, S, O···S:

3.18: -6.3
3.38: -11.8
3.58: -13.0
3.78: -12.3
3.98: -10.8
4.28: -8.3
4.58: -6.1
5.08: -3.6
5.58: -2.1
6.58: -0.8
7.58: -0.3
9.58: -0.1